Computed reaction enthalpies from bond strengths (gas phase, 298.15 K, bond dissociation enthalpies in kJ/mol, ±2 kJ/mol)

CN(C)CC=CC(=O)CN(C)C + BrBr -> CN(C)CC=CBr + CN(C)CC(=O)Br: ΔH -36.1 kJ/mol
  broken: C-C in CN(C)CC=CC(=O)CN(C)C 398.0, Br-Br in BrBr 192.5
  formed: C-Br in CN(C)CC=CBr 337.8, C-Br in CN(C)CC(=O)Br 288.8

O=Cc1ccc([N+](=O)[O-])o1 + CCl -> Cc1ccc([N+](=O)[O-])o1 + O=CCl: ΔH -38.2 kJ/mol
  broken: C-C in O=Cc1ccc([N+](=O)[O-])o1 440.5, C-Cl in CCl 349.7
  formed: C-C in Cc1ccc([N+](=O)[O-])o1 481.3, C-Cl in O=CCl 347.1

Fc1cncc2c1C(F)CCC2 + CCl -> C + Fc1cncc2c1C(F)(Cl)CCC2: ΔH -22.1 kJ/mol
  broken: H-C in Fc1cncc2c1C(F)CCC2 367.1, C-Cl in CCl 349.7
  formed: H-C in C 438.0, C-Cl in Fc1cncc2c1C(F)(Cl)CCC2 300.9

[N-]=[N+]=CCc1ccccc1 + [H][H] -> C=[N+]=[N-] + Cc1ccccc1: ΔH -43.8 kJ/mol
  broken: C-C in [N-]=[N+]=CCc1ccccc1 307.0, H-H in [H][H] 435.4
  formed: C-H in C=[N+]=[N-] 411.5, C-H in Cc1ccccc1 374.7

CC(=O)NC(C)CCC(N)=O + [H][H] -> N + CC(=O)NC(C)CCC=O: ΔH 31.8 kJ/mol
  broken: N-C in CC(=O)NC(C)CCC(N)=O 422.7, H-H in [H][H] 435.4
  formed: N-H in N 448.6, C-H in CC(=O)NC(C)CCC=O 377.7